Bond dissociation enthalpy by substituent, calculated (isolated molecules, 298.15 K, ±0.02 eV)

| substituent | molecule | product | bond dissociation enthalpy (eV) |
| --- | --- | --- | --- |
| fluoro | CC(=O)Oc1cocc1F | CC(=O)Oc1co[c]c1F + [H] | 5.277 |
| ethynyl | C#Cc1cocc1OC(C)=O | C#Cc1[c]occ1OC(C)=O + [H] | 5.229 |
| benzyl | CC(=O)Oc1cocc1Cc1ccccc1 | CC(=O)Oc1co[c]c1Cc1ccccc1 + [H] | 5.193 |
| H | CC(=O)Oc1ccoc1 | CC(=O)Oc1c[c]oc1 + [H] | 5.195 |
| methylthio | CSc1cocc1OC(C)=O | CSc1[c]occ1OC(C)=O + [H] | 5.228 |
| trifluoromethyl | CC(=O)Oc1cocc1C(F)(F)F | CC(=O)Oc1co[c]c1C(F)(F)F + [H] | 5.254 |
| dimethylamino | CC(=O)Oc1cocc1N(C)C | CC(=O)Oc1co[c]c1N(C)C + [H] | 5.148 |
| hydroxy | CC(=O)Oc1cocc1O | CC(=O)Oc1co[c]c1O + [H] | 5.258 |
| methoxycarbonyl | COC(=O)c1cocc1OC(C)=O | COC(=O)c1[c]occ1OC(C)=O + [H] | 5.225 |
| ethyl | CCc1cocc1OC(C)=O | CCc1[c]occ1OC(C)=O + [H] | 5.190 |
| vinyl | C=Cc1cocc1OC(C)=O | C=Cc1[c]occ1OC(C)=O + [H] | 5.196 |
| bromo | CC(=O)Oc1cocc1Br | CC(=O)Oc1co[c]c1Br + [H] | 5.264 |
| methyl | CC(=O)Oc1cocc1C | CC(=O)Oc1co[c]c1C + [H] | 5.196 |
| carbamoyl | CC(=O)Oc1cocc1C(N)=O | CC(=O)Oc1co[c]c1C(N)=O + [H] | 5.251 |
| mercapto | CC(=O)Oc1cocc1S | CC(=O)Oc1co[c]c1S + [H] | 5.228 |
| cyano | CC(=O)Oc1cocc1C#N | CC(=O)Oc1co[c]c1C#N + [H] | 5.250 |
| phenyl | CC(=O)Oc1cocc1-c1ccccc1 | CC(=O)Oc1co[c]c1-c1ccccc1 + [H] | 5.193 |
| formyl | CC(=O)Oc1cocc1C=O | CC(=O)Oc1co[c]c1C=O + [H] | 5.181 |
| cyclopropyl | CC(=O)Oc1cocc1C1CC1 | CC(=O)Oc1co[c]c1C1CC1 + [H] | 5.192 |
| isopropyl | CC(=O)Oc1cocc1C(C)C | CC(=O)Oc1co[c]c1C(C)C + [H] | 5.182 |
| tert-butyl | CC(=O)Oc1cocc1C(C)(C)C | CC(=O)Oc1co[c]c1C(C)(C)C + [H] | 5.177 |
| chloro | CC(=O)Oc1cocc1Cl | CC(=O)Oc1co[c]c1Cl + [H] | 5.265 |
| acetoxy | CC(=O)Oc1cocc1OC(C)=O | CC(=O)Oc1[c]occ1OC(C)=O + [H] | 5.251 |
| hydroxymethyl | CC(=O)Oc1cocc1CO | CC(=O)Oc1co[c]c1CO + [H] | 5.204 |
| aminomethyl | CC(=O)Oc1cocc1CN | CC(=O)Oc1co[c]c1CN + [H] | 5.195 |
| nitro | CC(=O)Oc1cocc1[N+](=O)[O-] | CC(=O)Oc1co[c]c1[N+](=O)[O-] + [H] | 5.296 |
| methylsulfonyl | CC(=O)Oc1cocc1S(C)(=O)=O | CC(=O)Oc1co[c]c1S(C)(=O)=O + [H] | 5.260 |
| acetamido | CC(=O)Nc1cocc1OC(C)=O | CC(=O)Nc1[c]occ1OC(C)=O + [H] | 5.276 |
| acetyl | CC(=O)Oc1cocc1C(C)=O | CC(=O)Oc1co[c]c1C(C)=O + [H] | 5.163 |
| amino | CC(=O)Oc1cocc1N | CC(=O)Oc1co[c]c1N + [H] | 5.168 |
| carboxy | CC(=O)Oc1cocc1C(=O)O | CC(=O)Oc1co[c]c1C(=O)O + [H] | 5.230 |
| methoxy | COc1cocc1OC(C)=O | COc1[c]occ1OC(C)=O + [H] | 5.229 |

| substituent | molecule | product | bond dissociation enthalpy (eV) |
| --- | --- | --- | --- |
| aminomethyl | NCCCCCP(=O)(O)O | [CH2]CCN + [CH2]CP(=O)(O)O | 4.106 |
| cyclopropyl | O=P(O)(O)CCCCC1CC1 | [CH2]CP(=O)(O)O + [CH2]CC1CC1 | 3.863 |
| methoxycarbonyl | COC(=O)CCCCP(=O)(O)O | [CH2]CC(=O)OC + [CH2]CP(=O)(O)O | 3.866 |
| vinyl | C=CCCCCP(=O)(O)O | [CH2]CC=C + [CH2]CP(=O)(O)O | 3.865 |
| fluoro | O=P(O)(O)CCCCF | [CH2]CP(=O)(O)O + [CH2]CF | 3.917 |
| H | CCCCP(=O)(O)O | [CH2]C + [CH2]CP(=O)(O)O | 3.821 |
| formyl | O=CCCCCP(=O)(O)O | [CH2]CC=O + [CH2]CP(=O)(O)O | 3.939 |
| methyl | CCCCCP(=O)(O)O | [CH2]CC + [CH2]CP(=O)(O)O | 3.832 |

| substituent | molecule | product | bond dissociation enthalpy (eV) |
| --- | --- | --- | --- |
| 2-furyl | NCCCC(Cl)c1ccco1 | NCCC[C](Cl)c1ccco1 + [H] | 3.576 |
| phenyl | NCCCC(Cl)c1ccccc1 | NCCC[C](Cl)c1ccccc1 + [H] | 3.715 |
| propynyl | CC#CC(Cl)CCCN | CC#C[C](Cl)CCCN + [H] | 3.750 |
| isopropenyl | C=C(C)C(Cl)CCCN | C=C(C)[C](Cl)CCCN + [H] | 3.699 |
| H | NCCCCCl | NCCC[CH]Cl + [H] | 4.235 |
| methyl | CC(Cl)CCCN | C[C](Cl)CCCN + [H] | 4.176 |
| acetyl | CC(=O)C(Cl)CCCN | CC(=O)[C](Cl)CCCN + [H] | 3.751 |